Bond dissociation enthalpy by substituent, computed (gas phase, 298.15 K, machine-learned potential, ±0.6 kcal/mol):

substituent	molecule	product	bond dissociation enthalpy (kcal/mol)
dimethylamino	CN(C)c1ccc(N[N+](=O)[O-])cc1	CN(C)c1c[c]c(N[N+](=O)[O-])cc1 + [H]	113.2
acetyl	CC(=O)c1ccc(N[N+](=O)[O-])cc1	CC(=O)c1c[c]c(N[N+](=O)[O-])cc1 + [H]	113.4
phenyl	O=[N+]([O-])Nc1ccc(-c2ccccc2)cc1	O=[N+]([O-])Nc1[c]cc(-c2ccccc2)cc1 + [H]	113.6
H	nitroaminobenzene (O=[N+]([O-])Nc1ccccc1)	O=[N+]([O-])Nc1[c]cccc1 + [H]	113.6
methylsulfonyl	CS(=O)(=O)c1ccc(N[N+](=O)[O-])cc1	CS(=O)(=O)c1c[c]c(N[N+](=O)[O-])cc1 + [H]	114.2
nitro	O=[N+]([O-])Nc1ccc([N+](=O)[O-])cc1	O=[N+]([O-])Nc1[c]cc([N+](=O)[O-])cc1 + [H]	114.2
cyano	N#Cc1ccc(N[N+](=O)[O-])cc1	N#Cc1c[c]c(N[N+](=O)[O-])cc1 + [H]	114.3
fluoro	O=[N+]([O-])Nc1ccc(F)cc1	O=[N+]([O-])Nc1[c]cc(F)cc1 + [H]	114.7

substituent	molecule	product	bond dissociation enthalpy (kcal/mol)
aminomethyl	C=Cc1cccc2cc(CN)[nH]c12	C=Cc1cc[c]c2cc(CN)[nH]c12 + [H]	113.1
isopropyl	C=Cc1cccc2cc(C(C)C)[nH]c12	C=Cc1cc[c]c2cc(C(C)C)[nH]c12 + [H]	113.1
benzyl	C=Cc1cccc2cc(Cc3ccccc3)[nH]c12	C=Cc1cc[c]c2cc(Cc3ccccc3)[nH]c12 + [H]	113.2
dimethylamino	C=Cc1cccc2cc(N(C)C)[nH]c12	C=Cc1cc[c]c2cc(N(C)C)[nH]c12 + [H]	113.2
ethyl	C=Cc1cccc2cc(CC)[nH]c12	C=Cc1cc[c]c2cc(CC)[nH]c12 + [H]	113.2
cyclopropyl	C=Cc1cccc2cc(C3CC3)[nH]c12	C=Cc1cc[c]c2cc(C3CC3)[nH]c12 + [H]	113.2
amino	C=Cc1cccc2cc(N)[nH]c12	C=Cc1cc[c]c2cc(N)[nH]c12 + [H]	113.2
methoxy	C=Cc1cccc2cc(OC)[nH]c12	C=Cc1cc[c]c2cc(OC)[nH]c12 + [H]	113.2
hydroxy	C=Cc1cccc2cc(O)[nH]c12	C=Cc1cc[c]c2cc(O)[nH]c12 + [H]	113.3
vinyl	C=Cc1cc2cccc(C=C)c2[nH]1	C=Cc1cc2[c]ccc(C=C)c2[nH]1 + [H]	113.4
acetoxy	C=Cc1cccc2cc(OC(C)=O)[nH]c12	C=Cc1cc[c]c2cc(OC(C)=O)[nH]c12 + [H]	113.4
methylthio	C=Cc1cccc2cc(SC)[nH]c12	C=Cc1cc[c]c2cc(SC)[nH]c12 + [H]	113.4
mercapto	C=Cc1cccc2cc(S)[nH]c12	C=Cc1cc[c]c2cc(S)[nH]c12 + [H]	113.5
acetyl	C=Cc1cccc2cc(C(C)=O)[nH]c12	C=Cc1cc[c]c2cc(C(C)=O)[nH]c12 + [H]	113.5
fluoro	C=Cc1cccc2cc(F)[nH]c12	C=Cc1cc[c]c2cc(F)[nH]c12 + [H]	113.5
chloro	C=Cc1cccc2cc(Cl)[nH]c12	C=Cc1cc[c]c2cc(Cl)[nH]c12 + [H]	113.6
methoxycarbonyl	C=Cc1cccc2cc(C(=O)OC)[nH]c12	C=Cc1cc[c]c2cc(C(=O)OC)[nH]c12 + [H]	113.6
formyl	C=Cc1cccc2cc(C=O)[nH]c12	C=Cc1cc[c]c2cc(C=O)[nH]c12 + [H]	113.7
methylsulfonyl	C=Cc1cccc2cc(S(C)(=O)=O)[nH]c12	C=Cc1cc[c]c2cc(S(C)(=O)=O)[nH]c12 + [H]	113.8
nitro	C=Cc1cccc2cc([N+](=O)[O-])[nH]c12	C=Cc1cc[c]c2cc([N+](=O)[O-])[nH]c12 + [H]	114.0

substituent	molecule	product	bond dissociation enthalpy (kcal/mol)
methoxy	COc1cccc(NCC(C)=O)c1	COc1cccc([N]CC(C)=O)c1 + [H]	89.6
methylthio	CSc1cccc(NCC(C)=O)c1	CSc1cccc([N]CC(C)=O)c1 + [H]	89.8
amino	CC(=O)CNc1cccc(N)c1	CC(=O)C[N]c1cccc(N)c1 + [H]	89.8
H	CC(=O)CNc1ccccc1	CC(=O)C[N]c1ccccc1 + [H]	89.9
isopropyl	CC(=O)CNc1cccc(C(C)C)c1	CC(=O)C[N]c1cccc(C(C)C)c1 + [H]	90.1
ethyl	CCc1cccc(NCC(C)=O)c1	CCc1cccc([N]CC(C)=O)c1 + [H]	90.1
phenyl	CC(=O)CNc1cccc(-c2ccccc2)c1	CC(=O)C[N]c1cccc(-c2ccccc2)c1 + [H]	90.3
aminomethyl	CC(=O)CNc1cccc(CN)c1	CC(=O)C[N]c1cccc(CN)c1 + [H]	90.4
hydroxy	CC(=O)CNc1cccc(O)c1	CC(=O)C[N]c1cccc(O)c1 + [H]	90.5
vinyl	C=Cc1cccc(NCC(C)=O)c1	C=Cc1cccc([N]CC(C)=O)c1 + [H]	90.7
hydroxymethyl	CC(=O)CNc1cccc(CO)c1	CC(=O)C[N]c1cccc(CO)c1 + [H]	90.8
mercapto	CC(=O)CNc1cccc(S)c1	CC(=O)C[N]c1cccc(S)c1 + [H]	90.9
acetoxy	CC(=O)CNc1cccc(OC(C)=O)c1	CC(=O)C[N]c1cccc(OC(C)=O)c1 + [H]	91.2
acetyl	CC(=O)CNc1cccc(C(C)=O)c1	CC(=O)C[N]c1cccc(C(C)=O)c1 + [H]	91.4
fluoro	CC(=O)CNc1cccc(F)c1	CC(=O)C[N]c1cccc(F)c1 + [H]	91.7
carboxy	CC(=O)CNc1cccc(C(=O)O)c1	CC(=O)C[N]c1cccc(C(=O)O)c1 + [H]	92.2
trifluoromethyl	CC(=O)CNc1cccc(C(F)(F)F)c1	CC(=O)C[N]c1cccc(C(F)(F)F)c1 + [H]	92.2
methylsulfonyl	CC(=O)CNc1cccc(S(C)(=O)=O)c1	CC(=O)C[N]c1cccc(S(C)(=O)=O)c1 + [H]	92.4
cyano	CC(=O)CNc1cccc(C#N)c1	CC(=O)C[N]c1cccc(C#N)c1 + [H]	92.8
nitro	CC(=O)CNc1cccc([N+](=O)[O-])c1	CC(=O)C[N]c1cccc([N+](=O)[O-])c1 + [H]	93.0